One bond to hydrogen stretched or pressed: calculated positions (pm) and forces (nN, ±0.014); atoms in the order of the SMILES, hydrogens last

molecule                            bond     relaxed length (pm)  length (pm)  force on H, away from its neighbour (nN)  energy above the relaxed shape (zJ)
CC(=O)OC[C@@H](O)[C@H](O)C(F)(F)F   C8–H21   109.0                100.3        5.939                                     24
C=C[C@@H](S/C=C\C(=O)OC)[S@@](C)=O  C12–H23  108.8                141.3        -7.434                                    163
C=C(C)[C@@H](O)C(=O)CC              C3–H12   109.0                100.2        6.020                                     24
NC(=O)C/C(CC(=O)O)=N\O              O11–H19  95.9                 115.1        -8.359                                    100
CC(=O)CC(=O)/C=C(/O)N(C)C           C7–H18   108.3                99.6         6.199                                     25
CC(=O)O/C=C/C=C\C=C\C(C)C           C11–H23  109.3                120.2        -4.064                                    25
S=C(NCc1ccccc1)NC1CC1               C6–H18   108.3                140.8        -7.518                                    165

## CC(=O)OC[C@@H](O)[C@H](O)C(F)(F)F

{"atoms": ["C", "C", "O", "O", "C", "C", "O", "C", "O", "C", "F", "F", "F", "H", "H", "H", "H", "H", "H", "H", "H", "H"],
 "positions": [[-292.6, 115.2, -56.9], [-146.0, 140.4, -42.9], [-95.8, 216.9, 36.4], [-75.2, 66.1, -128.7], [67.9, 80.0, -123.9], [132.9, 12.2, -4.2], [137.4, 93.6, 111.0], [61.4, -120.5, 29.2], [-43.9, -99.3, 118.8], [158.3, -223.4, 85.3], [217.9, -181.3, 196.8], [254.5, -250.2, -4.6], [96.6, -338.1, 113.0], [-322.7, 124.5, -160.9], [-312.5, 13.1, -24.8], [-347.4, 184.9, 5.4], [94.7, 185.6, -126.3], [101.6, 31.9, -215.4], [236.1, -8.8, -32.6], [66.5, 159.1, 102.4], [23.0, -161.2, -54.1], [-9.6, -37.1, 184.3]],
 "forces": [[-0.004, 0.035, -0.027], [-0.049, 0.0, 0.027], [0.023, 0.013, -0.003], [0.006, -0.024, -0.017], [0.016, -0.028, -0.041], [0.02, 0.047, 0.116], [-0.012, 0.036, -0.008], [2.199, 2.24, 4.593], [-0.019, 0.074, 0.113], [0.109, 0.027, 0.133], [0.018, -0.008, 0.023], [-0.044, 0.01, -0.001], [-0.001, 0.017, -0.034], [0.01, -0.011, 0.023], [-0.009, -0.018, 0.011], [0.006, -0.006, -0.011], [0.009, -0.003, 0.007], [-0.011, 0.014, 0.014], [0.031, 0.004, -0.005], [0.024, -0.025, 0.003], [-2.308, -2.375, -4.93], [-0.016, -0.022, 0.01]]}

## C=C[C@@H](S/C=C\C(=O)OC)[S@@](C)=O

{"atoms": ["C", "C", "C", "S", "C", "C", "C", "O", "O", "C", "S", "C", "O", "H", "H", "H", "H", "H", "H", "H", "H", "H", "H", "H", "H"],
 "positions": [[238.7, -144.4, 268.0], [114.5, -108.4, 236.1], [82.5, 4.6, 144.1], [-16.4, -63.7, 7.9], [-13.7, 70.6, -102.7], [-69.9, 69.9, -224.6], [-141.0, -47.2, -275.1], [-154.2, -151.0, -213.7], [-190.5, -27.4, -398.3], [-261.4, -139.5, -451.9], [-14.2, 133.7, 232.5], [116.5, 183.3, 345.3], [-29.9, 246.8, 137.9], [257.3, -227.5, 334.4], [324.4, -92.3, 227.5], [29.7, -162.7, 276.4], [172.4, 53.2, 106.0], [35.2, 159.7, -65.9], [-64.1, 157.5, -287.3], [-195.1, -225.1, -461.5], [-297.2, -107.6, -549.1], [-344.5, -166.2, -387.1], [147.5, 77.3, 433.4], [203.5, 213.6, 287.3], [77.2, 268.3, 400.7]],
 "forces": [[-0.004, -0.053, -0.064], [0.038, -0.026, -0.067], [-0.055, -0.044, 0.026], [0.004, 0.012, 0.023], [0.034, 0.017, 0.021], [-0.016, 0.016, -0.002], [0.019, 0.004, -0.016], [-0.02, -0.018, 0.01], [-0.008, -0.001, -0.007], [0.014, -0.023, -0.003], [-0.016, -0.396, 0.26], [1.211, -4.618, 3.881], [0.144, 0.079, 0.042], [0.004, -0.007, -0.002], [-0.001, 0.003, 0.026], [-0.011, -0.012, 0.017], [0.04, 0.018, -0.012], [-0.009, -0.032, -0.019], [0.004, 0.009, -0.001], [-0.005, 0.013, 0.003], [0.005, 0.009, -0.011], [-0.012, 0.002, 0.009], [-1.63, 5.61, -4.598], [0.203, -0.29, 0.184], [0.07, -0.275, 0.299]]}

## C=C(C)[C@@H](O)C(=O)CC

{"atoms": ["C", "C", "C", "C", "O", "C", "O", "C", "C", "H", "H", "H", "H", "H", "H", "H", "H", "H", "H", "H", "H"],
 "positions": [[112.5, 201.3, -100.1], [98.9, 122.4, 6.5], [53.1, 171.5, 140.4], [129.5, -25.2, -2.7], [224.0, -63.2, 93.8], [2.4, -108.3, 15.5], [-1.9, -190.1, 104.9], [-111.9, -84.8, -79.4], [-228.7, -178.9, -56.1], [88.8, 306.6, -95.5], [148.3, 162.1, -194.4], [124.4, 155.5, 208.9], [-35.8, 117.7, 173.9], [30.1, 277.8, 137.1], [167.7, -46.6, -103.2], [181.9, -134.4, 144.3], [-141.9, 19.7, -69.0], [-72.9, -93.3, -181.2], [-268.0, -167.4, 44.7], [-198.0, -282.7, -67.4], [-308.6, -158.4, -127.0]],
 "forces": [[0.018, -0.064, -0.064], [-0.082, 0.029, -0.097], [-4.027, 0.936, -3.854], [0.03, 0.004, -0.022], [-0.047, -0.009, 0.042], [-0.029, 0.03, -0.032], [0.007, -0.023, 0.021], [-0.015, -0.021, 0.017], [0.002, -0.018, -0.008], [-0.001, 0.017, 0.013], [-0.006, 0.021, 0.022], [4.284, -0.954, 4.121], [-0.111, 0.012, -0.081], [-0.068, -0.014, -0.061], [-0.006, -0.007, -0.006], [0.036, 0.029, -0.008], [0.001, 0.008, -0.003], [0.008, 0.007, 0.004], [0.004, 0.001, -0.007], [-0.007, 0.024, -0.005], [0.012, -0.007, 0.009]]}

## NC(=O)C/C(CC(=O)O)=N\O

{"atoms": ["N", "C", "O", "C", "C", "C", "C", "O", "O", "N", "O", "H", "H", "H", "H", "H", "H", "H", "H"],
 "positions": [[-270.7, -82.7, -31.2], [-178.0, -4.2, -91.9], [-166.3, 5.0, -212.5], [-87.0, 71.2, 4.2], [23.2, -20.6, 48.3], [146.0, -32.2, -36.0], [228.2, 94.1, -34.2], [203.4, 193.2, 28.9], [336.2, 82.6, -113.7], [18.9, -96.7, 150.9], [-103.4, -83.7, 220.0], [-323.0, -145.6, -89.5], [-261.7, -102.3, 66.9], [-44.9, 155.7, -49.4], [-142.5, 106.4, 90.7], [118.5, -53.0, -139.7], [208.3, -114.5, -1.1], [383.9, 166.4, -107.5], [-86.0, -150.4, 312.2]],
 "forces": [[-0.005, 0.015, -0.064], [-0.023, -0.027, 0.026], [-0.004, 0.004, -0.04], [0.015, 0.035, -0.026], [-0.08, -0.001, 0.067], [0.063, -0.039, -0.034], [0.019, -0.011, -0.026], [-0.012, 0.054, 0.024], [-0.005, -0.031, -0.006], [0.098, -0.159, 0.131], [1.125, -4.683, 6.569], [0.014, 0.011, 0.014], [0.0, -0.023, 0.056], [-0.012, -0.008, 0.017], [-0.018, 0.011, 0.022], [0.007, 0.008, 0.004], [-0.023, 0.018, -0.007], [-0.004, 0.009, 0.009], [-1.153, 4.818, -6.734]]}

## CC(=O)CC(=O)/C=C(/O)N(C)C

{"atoms": ["C", "C", "O", "C", "C", "O", "C", "C", "O", "N", "C", "C", "H", "H", "H", "H", "H", "H", "H", "H", "H", "H", "H", "H", "H"],
 "positions": [[-247.3, 162.8, -215.5], [-154.3, 156.2, -98.0], [-183.2, 204.1, 9.8], [-19.2, 90.0, -119.0], [-25.8, -60.2, -149.4], [-96.2, -99.1, -241.8], [64.2, -150.4, -81.2], [131.4, -133.0, 37.2], [243.4, -205.0, 62.8], [97.4, -53.3, 140.1], [-42.0, -28.9, 174.1], [192.2, -23.1, 245.8], [-342.7, 204.3, -184.6], [-258.3, 63.6, -259.1], [-202.6, 226.0, -292.2], [44.5, 112.0, -34.0], [25.8, 133.0, -208.8], [81.2, -235.5, -130.0], [274.8, -240.3, -20.9], [-105.9, -82.9, 104.8], [-60.1, -66.1, 275.2], [-66.8, 76.9, 169.4], [184.3, -95.1, 327.5], [170.0, 76.2, 284.4], [293.5, -24.7, 207.2]],
 "forces": [[-0.033, -0.054, 0.018], [0.005, 0.021, 0.034], [0.01, -0.023, -0.026], [-0.054, -0.019, -0.021], [-0.051, 0.147, 0.038], [0.044, -0.026, 0.039], [-0.992, 5.039, 2.963], [-0.119, 0.209, 0.05], [-0.01, -0.018, 0.006], [0.041, -0.053, -0.055], [-0.011, -0.041, 0.0], [-0.006, -0.023, 0.021], [-0.008, 0.001, 0.003], [0.001, 0.025, 0.01], [0.027, 0.028, -0.043], [0.016, 0.005, 0.021], [0.015, 0.019, -0.01], [1.07, -5.291, -3.047], [0.026, -0.018, -0.011], [0.006, 0.024, 0.007], [0.003, 0.01, -0.007], [-0.001, 0.014, -0.001], [0.02, 0.01, 0.008], [0.001, 0.008, 0.002], [-0.004, 0.003, 0.002]]}

## CC(=O)O/C=C/C=C\C=C\C(C)C

{"atoms": ["C", "C", "O", "O", "C", "C", "C", "C", "C", "C", "C", "C", "C", "H", "H", "H", "H", "H", "H", "H", "H", "H", "H", "H", "H", "H", "H", "H", "H"],
 "positions": [[-321.6, 425.4, 311.7], [-336.8, 277.3, 297.8], [-421.3, 209.6, 349.3], [-239.3, 227.6, 216.6], [-240.2, 91.6, 193.7], [-146.7, 37.8, 114.8], [-143.7, -104.3, 87.9], [-53.8, -168.4, 10.3], [56.9, -107.8, -60.9], [142.5, -178.2, -136.5], [258.2, -120.8, -212.1], [389.7, -180.4, -161.9], [242.0, -146.5, -361.8], [-400.3, 463.7, 375.5], [-224.0, 448.3, 354.2], [-326.6, 472.1, 213.5], [-319.1, 36.9, 243.0], [-72.4, 103.0, 70.9], [-221.4, -163.3, 135.0], [-64.1, -275.8, -0.8], [71.3, -0.6, -52.7], [128.3, -285.8, -145.0], [260.0, -2.1, -193.3], [389.7, -288.7, -175.1], [404.4, -159.4, -56.0], [474.2, -139.7, -217.4], [326.4, -105.7, -417.5], [150.5, -101.4, -399.8], [237.4, -253.7, -381.6]],
 "forces": [[0.009, 0.064, -0.009], [0.024, 0.014, -0.016], [-0.045, -0.032, 0.025], [0.005, -0.035, -0.016], [0.059, 0.001, -0.032], [-0.037, 0.047, 0.028], [-0.015, -0.009, 0.016], [0.0, -0.038, -0.016], [-0.048, -0.007, 0.045], [0.046, 0.249, -0.001], [0.066, 3.499, 0.538], [0.001, 0.197, 0.028], [0.006, 0.19, 0.007], [0.019, -0.006, -0.005], [-0.026, -0.008, -0.01], [0.007, -0.021, 0.028], [-0.002, 0.002, -0.003], [-0.013, -0.011, 0.01], [0.01, 0.008, -0.005], [0.001, 0.019, 0.005], [0.012, -0.027, -0.016], [0.028, -0.006, -0.014], [-0.068, -4.015, -0.627], [-0.03, -0.013, -0.025], [0.004, -0.008, -0.006], [-0.017, -0.012, 0.012], [-0.023, -0.015, 0.018], [0.012, -0.006, 0.006], [0.015, -0.019, 0.037]]}

## S=C(NCc1ccccc1)NC1CC1

{"atoms": ["S", "C", "N", "C", "C", "C", "C", "C", "C", "C", "N", "C", "C", "C", "H", "H", "H", "H", "H", "H", "H", "H", "H", "H", "H", "H", "H", "H"],
 "positions": [[-270.9, -148.7, -127.2], [-198.3, -7.2, -76.0], [-75.7, 34.5, -113.0], [18.1, -45.6, -189.6], [125.3, -106.1, -102.7], [259.1, -72.3, -120.5], [357.7, -127.8, -39.3], [322.7, -217.4, 60.8], [188.8, -251.6, 79.3], [90.7, -196.4, -1.9], [-263.3, 76.1, 9.9], [-218.1, 206.0, 46.8], [-248.7, 251.2, 186.0], [-107.4, 216.4, 149.0], [-38.2, 114.2, -64.3], [-40.5, -122.8, -239.0], [63.4, 17.6, -265.9], [294.8, 18.6, -221.9], [461.3, -100.7, -54.1], [398.8, -260.7, 124.0], [161.2, -322.0, 156.6], [-13.4, -223.3, 11.3], [-359.4, 51.1, 25.6], [-220.3, 281.2, -31.4], [-301.8, 181.4, 248.9], [-273.7, 355.1, 200.2], [-68.0, 123.3, 186.7], [-36.2, 296.9, 138.4]],
 "forces": [[-0.004, 0.006, -0.006], [-0.025, -0.006, 0.02], [0.026, -0.053, -0.015], [-0.098, 0.019, -0.013], [0.086, 0.501, -0.584], [1.586, 4.074, -4.533], [0.318, 0.386, -0.392], [-0.228, -0.027, -0.011], [0.018, -0.032, 0.031], [0.136, -0.049, 0.089], [0.026, -0.018, -0.012], [-0.013, -0.005, 0.002], [0.023, -0.037, -0.001], [-0.044, 0.028, -0.011], [0.018, 0.043, 0.016], [-0.013, -0.025, 0.007], [0.051, -0.017, 0.034], [-1.928, -4.856, 5.406], [0.008, -0.019, 0.017], [0.039, 0.019, -0.014], [0.006, 0.021, -0.016], [0.007, 0.029, -0.034], [-0.029, -0.006, 0.009], [0.004, 0.006, 0.007], [0.017, 0.012, -0.011], [-0.007, 0.026, 0.003], [0.017, -0.02, 0.006], [0.003, 0.003, 0.003]]}